Reaction energies, computed (gas phase, 298.15 K, ±0.03 eV)

reaction,type,heat of reaction (eV)
CCc1ccc(OC)c(N)c1 + O[N+](=O)[O-] -> CCc1ccc(OC)c(N)c1[N+](=O)[O-] + O,nitration of the aromatic ring with nitric acid,-1.291
CCc1ccc(OC)c(N)c1 + ClCl -> COc1ccc(CCCl)cc1N + Cl,chlorination of a saturated carbon,-1.277
CCc1ccc(OC)c(N)c1 + C -> CC + COc1ccc(C)cc1N,exchange of groups with methane,0.115
CCc1ccc(OC)c(N)c1 + ClCl -> COc1ccc(C(C)Cl)cc1N + Cl,chlorination of a saturated carbon,-1.346